**Electron affinities of radicals (computed, gas phase, 298.15 K, machine-learned potential, ±2 kJ/mol)**

radical,anion,electron affinity (kJ/mol)
COC[CH]C(=O)C(=O)CCCl,COC[CH-]C(=O)C(=O)CCCl,252.4
COCCC(=O)C(=O)[CH]CCl,COCCC(=O)C(=O)[CH-]CCl,271.1